# Isomers, computed (gas phase, 298.15 K)

## C8H9FOS (±0.2 kcal/mol)

isomer	relative enthalpy (kcal/mol)
F[C@H](Cc1cccs1)[C@@H]1CO1	0.2
F[C@H](Cc1cccs1)[C@H]1CO1	0.0

## C10H6N2O3 (±0.7 kcal/mol)

isomer	relative enthalpy (kcal/mol)
N#CC(=C=O)Cc1ccc([N+](=O)[O-])cc1	3.5
N#CCC(=C=O)c1ccc([N+](=O)[O-])cc1	2.4
N#Cc1ccc(C(=C=O)C[N+](=O)[O-])cc1	0.0

## C11H12F2 (±0.6 kcal/mol)

isomer	relative enthalpy (kcal/mol)
FC[C@H]1CC[C@@H]1c1ccc(F)cc1	20.5
FC(F)[C@H]1C[C@@H]1Cc1ccccc1	15.8
C/C(=C\c1ccc(C)cc1)C(F)F	4.9
Fc1ccc([C@H]2CC[C@@H](F)C2)cc1	0.0

## C7H13NO2 (±0.2 kcal/mol)

isomer	relative enthalpy (kcal/mol)
C/C(=C/[N+](=O)[O-])C(C)(C)C	4.7
C/C(=C\[N+](=O)[O-])C(C)(C)C	0.0